# Conformers of CC(C)c1c[nH]c2cc([N+](=O)[O-])ccc12 (calculated, isolated molecules, atoms numbered as in the SMILES, hydrogens last, machine-learned potential, ±0.004 eV)

conformer: shape, relative energy (eV)
1: C1-C2-C4-C5 -14°; C8-C9-N10-O11 1°, 0.000
2: C1-C2-C4-C5 117°; C8-C9-N10-O11 180°, 0.024